Calculated vibrations (gas phase, harmonic)

**NNc1nc(CCO)cnc1OC(F)(F)F, C7H9F3N4O2**

Vibrational wavenumbers, cm⁻¹: 24, 39, 61, 103, 114, 124, 137, 174, 191, 225, 260, 281, 333, 351, 390, 446, 478, 483, 493, 518, 559, 570, 587, 627, 654, 683, 715, 756, 796, 843, 882, 888, 922, 959, 968, 1066, 1077, 1103, 1156, 1208, 1220, 1233, 1233, 1260, 1261, 1283, 1306, 1346, 1355, 1387, 1400, 1445, 1467, 1476, 1482, 1522, 1543, 1615, 1656, 1706, 3000, 3044, 3098, 3100, 3211, 3467, 3550, 3645, 3726
Zero-point energy: 480.2 kJ/mol
Entropy at 298.15 K (vibrations below 60 cm^-1 counted as 60): 512.3 J/(mol K)
Rotational constants (GHz): 1.038, 0.288, 0.239

**CC[C@@H](CN(C)C)C(=O)OC, C8H17NO2**

Vibrational wavenumbers, cm⁻¹: 55, 62, 73, 86, 126, 144, 165, 192, 212, 252, 259, 274, 322, 329, 348, 389, 456, 484, 550, 626, 762, 808, 847, 868, 943, 971, 1032, 1041, 1072, 1086, 1103, 1120, 1137, 1139, 1185, 1186, 1219, 1236, 1277, 1301, 1312, 1316, 1325, 1383, 1388, 1412, 1424, 1444, 1470, 1478, 1491, 1495, 1496, 1498, 1506, 1508, 1509, 1511, 1513, 1518, 1793, 2916, 2933, 2940, 3038, 3040, 3062, 3068, 3076, 3078, 3089, 3093, 3114, 3120, 3125, 3137, 3144, 3175
Zero-point energy: 656.0 kJ/mol
Entropy at 298.15 K (vibrations below 60 cm^-1 counted as 60): 481.3 J/(mol K)
Rotational constants (GHz): 1.320, 0.794, 0.640

**FCC/C=C\OC(F)(F)F, C5H6F4O**

Vibrational wavenumbers, cm⁻¹: 13, 25, 85, 93, 156, 202, 269, 402, 437, 444, 538, 576, 627, 633, 723, 754, 850, 879, 933, 941, 1065, 1074, 1108, 1138, 1210, 1236, 1268, 1279, 1302, 1323, 1366, 1420, 1444, 1482, 1523, 1740, 3052, 3063, 3111, 3122, 3204, 3232
Zero-point energy: 295.1 kJ/mol
Entropy at 298.15 K (vibrations below 60 cm^-1 counted as 60): 418.9 J/(mol K)
Rotational constants (GHz): 3.511, 0.491, 0.479

**C#C[C@@H]1CC[C@@H](NC#C[C@@H]2CCCCCO[C@@H]2S(N)(=O)=O)N1, C15H23N3O3S**

Vibrational wavenumbers, cm⁻¹: 13, 26, 30, 57, 72, 76, 89, 111, 120, 129, 161, 182, 195, 214, 238, 249, 279, 289, 301, 326, 344, 350, 357, 382, 400, 410, 444, 454, 464, 488, 509, 528, 540, 582, 589, 633, 651, 660, 662, 666, 704, 734, 756, 770, 808, 832, 836, 851, 886, 889, 902, 926, 935, 950, 956, 976, 982, 996, 1025, 1028, 1056, 1070, 1082, 1105, 1106, 1126, 1137, 1146, 1154, 1187, 1202, 1208, 1225, 1244, 1261, 1269, 1283, 1286, 1289, 1319, 1321, 1330, 1335, 1352, 1358, 1362, 1380, 1381, 1384, 1386, 1399, 1404, 1406, 1422, 1450, 1481, 1482, 1491, 1494, 1494, 1503, 1505, 1515, 1600, 2166, 2325, 3014, 3024, 3032, 3044, 3048, 3050, 3060, 3068, 3070, 3071, 3074, 3074, 3077, 3092, 3101, 3107, 3131, 3140, 3450, 3460, 3534, 3564, 3607
Zero-point energy: 995.2 kJ/mol
Entropy at 298.15 K (vibrations below 60 cm^-1 counted as 60): 643.6 J/(mol K)
Rotational constants (GHz): 0.432, 0.145, 0.138